**Computed bond dissociation enthalpies (isolated molecules, 298.15 K, ±2 kJ/mol)**

COCC(N)CC(N)=O:

bond: radicals formed; bond dissociation enthalpy (kJ/mol)
- C-C: [CH2]OC + N[CH]CC(N)=O; 340.3
- C-C: COC[CH]N + [CH2]C(N)=O; 344.3
- C-O: [CH3] + NC(=O)CC(N)C[O]; 352.5
- C-O: C[O] + [CH2]C(N)CC(N)=O; 367.2
- C-N: COC[CH]CC(N)=O + [NH2]; 369.0
- C-C: [CH2]C(N)COC + N[C]=O; 376.5
- C-H: COC[C](N)CC(N)=O + [H]; 383.3
- C-H: CO[CH]C(N)CC(N)=O + [H]; 402.0
- C-H: COCC(N)[CH]C(N)=O + [H]; 402.3
- C-H: [CH2]OCC(N)CC(N)=O + [H]; 404.8
- C-N: COCC(N)C[C]=O + [NH2]; 419.9
- N-H: COCC([NH])CC(N)=O + [H]; 430.4
- N-H: COCC(N)CC([NH])=O + [H]; 477.5

COCC(N)COC:

- C-C: [CH2]OC + COC[CH]N; 336.4
- C-O: [CH3] + COCC(N)C[O]; 350.9
- C-O: C[O] + [CH2]C(N)COC; 361.4
- C-N: COC[CH]COC + [NH2]; 373.1
- C-H: COC[C](N)COC + [H]; 383.4
- C-H: CO[CH]C(N)COC + [H]; 402.8
- C-H: [CH2]OCC(N)COC + [H]; 403.0
- N-H: COCC([NH])COC + [H]; 422.8

COCC(N)C[N+](=O)[O-]:

- C-N: [CH2]C(N)COC + O=[N+][O-]; 260.7
- C-C: [CH2]OC + N[CH]C[N+](=O)[O-]; 326.7
- C-C: COC[CH]N + [CH2][N+](=O)[O-]; 352.7
- C-O: [CH3] + NC(C[O])C[N+](=O)[O-]; 355.8
- C-N: COC[CH]C[N+](=O)[O-] + [NH2]; 365.5
- C-O: C[O] + [CH2]C(N)C[N+](=O)[O-]; 368.4
- C-H: COC[C](N)C[N+](=O)[O-] + [H]; 379.0
- C-H: CO[CH]C(N)C[N+](=O)[O-] + [H]; 401.2
- C-H: [CH2]OCC(N)C[N+](=O)[O-] + [H]; 408.8
- C-H: COCC(N)[CH][N+](=O)[O-] + [H]; 410.0
- N-H: COCC([NH])C[N+](=O)[O-] + [H]; 426.4

CS(=O)(=O)CC(N)CF:

- C-S: [CH3] + NC(CF)C[S](=O)=O; 299.8
- C-S: C[S](=O)=O + [CH2]C(N)CF; 300.0
- C-C: CS(=O)(=O)C[CH]N + [CH2]F; 338.2
- C-C: [CH2]S(C)(=O)=O + N[CH]CF; 353.3
- C-N: CS(=O)(=O)C[CH]CF + [NH2]; 358.8
- C-H: CS(=O)(=O)C[C](N)CF + [H]; 374.6
- C-H: CS(=O)(=O)CC(N)[CH]F + [H]; 418.3
- C-H: CS(=O)(=O)[CH]C(N)CF + [H]; 419.3
- N-H: CS(=O)(=O)CC([NH])CF + [H]; 423.6
- C-H: [CH2]S(=O)(=O)CC(N)CF + [H]; 434.6
- C-F: [CH2]C(N)CS(C)(=O)=O + [F]; 474.6

CSCC(N)CC(=O)O:

- C-S: [CH3] + NC(C[S])CC(=O)O; 309.8
- C-S: C[S] + [CH2]C(N)CC(=O)O; 311.8
- C-C: [CH2]SC + N[CH]CC(=O)O; 319.0
- C-C: CSC[CH]N + [CH2]C(=O)O; 330.5
- C-N: CSC[CH]CC(=O)O + [NH2]; 363.8
- C-H: CSC[C](N)CC(=O)O + [H]; 377.7
- C-H: CS[CH]C(N)CC(=O)O + [H]; 392.7
- C-H: [CH2]SCC(N)CC(=O)O + [H]; 392.7
- C-C: [CH2]C(N)CSC + O=[C]O; 395.0
- C-H: CSCC(N)[CH]C(=O)O + [H]; 401.5
- N-H: CSCC([NH])CC(=O)O + [H]; 431.6
- C-O: CSCC(N)C[C]=O + [OH]; 459.7
- O-H: CSCC(N)CC([O])=O + [H]; 461.8

CSCC(N)CC(C)C:

- C-S: [CH3] + CC(C)CC(N)C[S]; 308.9
- C-S: C[S] + [CH2]C(N)CC(C)C; 312.1
- C-C: [CH2]SC + CC(C)C[CH]N; 318.2
- C-C: CSC[CH]N + [CH2]C(C)C; 338.6
- C-N: CSC[CH]CC(C)C + [NH2]; 359.3
- C-C: [CH2]C(N)CSC + C[CH]C; 366.8
- C-C: C[CH]CC(N)CSC + [CH3]; 367.5
- C-H: CSC[C](N)CC(C)C + [H]; 380.9
- C-H: CS[CH]C(N)CC(C)C + [H]; 395.0
- C-H: [CH2]SCC(N)CC(C)C + [H]; 396.7
- C-H: CSCC(N)C[C](C)C + [H]; 404.9
- C-H: CSCC(N)[CH]C(C)C + [H]; 417.8
- N-H: CSCC([NH])CC(C)C + [H]; 425.5
- C-H: [CH2]C(C)CC(N)CSC + [H]; 430.2

CSCC(N)CCN:

- C-S: [CH3] + NCCC(N)C[S]; 306.1
- C-S: C[S] + [CH2]C(N)CCN; 311.5
- C-C: [CH2]SC + N[CH]CCN; 320.9
- C-C: CSC[CH]N + [CH2]CN; 342.1
- C-C: [CH2]C(N)CSC + [CH2]N; 346.4
- C-N: [CH2]CC(N)CSC + [NH2]; 358.3
- C-N: CSC[CH]CCN + [NH2]; 361.0
- C-H: CSC[C](N)CCN + [H]; 369.7
- C-H: CSCC(N)C[CH]N + [H]; 384.2
- C-H: [CH2]SCC(N)CCN + [H]; 391.4
- C-H: CS[CH]C(N)CCN + [H]; 394.7
- C-H: CSCC(N)[CH]CN + [H]; 421.5
- N-H: CSCC([NH])CCN + [H]; 422.4
- N-H: CSCC(N)CC[NH] + [H]; 423.0

CSCC(N)CCO:

- C-S: [CH3] + NC(C[S])CCO; 303.3
- C-S: C[S] + [CH2]C(N)CCO; 307.0
- C-C: [CH2]SC + N[CH]CCO; 321.7
- C-C: CSC[CH]N + [CH2]CO; 347.2
- C-N: CSC[CH]CCO + [NH2]; 363.6
- C-C: [CH2]C(N)CSC + [CH2]O; 369.6
- C-H: CSCC(N)C[CH]O + [H]; 383.2
- C-H: CSC[C](N)CCO + [H]; 384.1
- C-H: CS[CH]C(N)CCO + [H]; 387.1
- C-H: [CH2]SCC(N)CCO + [H]; 391.3
- C-O: [CH2]CC(N)CSC + [OH]; 399.4
- C-H: CSCC(N)[CH]CO + [H]; 420.0
- N-H: CSCC([NH])CCO + [H]; 426.1
- O-H: CSCC(N)CC[O] + [H]; 445.6